Tautomeric equilibria, computed (isolated molecules, 298.15 K, ±0.5 kcal/mol)

| tautomer A | tautomer B | ΔH (A to B) (kcal/mol) | ΔG (A to B) (kcal/mol) | B at equilibrium (%) |
| --- | --- | --- | --- | --- |
| CN(CCO)C(=O)CCN | CN(CCO)C(O)=CCN | 24.1 | 23.3 | <1 |